Bond strengths, calculated (isolated molecules, 298.15 K, ±0.5 kcal/mol):

C#Cc1cccc(C=O)c1

| bond | radicals formed | bond dissociation enthalpy (kcal/mol) |
| --- | --- | --- |
| C-C | [C]#C + O=Cc1c[c]ccc1 | 139.5 |
| C-H | [C]#Cc1cccc(C=O)c1 + [H] | 131.6 |
| C-H | C#Cc1[c]c(C=O)ccc1 + [H] | 114.7 |
| C-H | C#Cc1[c]ccc(C=O)c1 + [H] | 114.2 |
| C-H | C#Cc1cc[c]c(C=O)c1 + [H] | 113.9 |
| C-H | C#Cc1c[c]cc(C=O)c1 + [H] | 113.1 |
| C-C | C#Cc1c[c]ccc1 + [CH]=O | 98.8 |
| C-H | C#Cc1cccc([C]=O)c1 + [H] | 91.2 |

C#Cc1cccc(CC)c1

| bond | radicals formed | bond dissociation enthalpy (kcal/mol) |
| --- | --- | --- |
| C-C | [C]#C + CCc1c[c]ccc1 | 139.7 |
| C-H | [C]#Cc1cccc(CC)c1 + [H] | 130.5 |
| C-H | C#Cc1[c]ccc(CC)c1 + [H] | 114.2 |
| C-H | C#Cc1[c]c(CC)ccc1 + [H] | 113.8 |
| C-H | C#Cc1cc[c]c(CC)c1 + [H] | 112.8 |
| C-H | C#Cc1c[c]cc(CC)c1 + [H] | 112.7 |
| C-C | C#Cc1c[c]ccc1 + [CH2]C | 102.5 |
| C-H | C#Cc1cccc(C[CH2])c1 + [H] | 101.8 |
| C-H | C#Cc1cccc([CH]C)c1 + [H] | 87.6 |
| C-C | C#Cc1cccc([CH2])c1 + [CH3] | 77.8 |

C#Cc1cccc(CCl)c1

| bond | radicals formed | bond dissociation enthalpy (kcal/mol) |
| --- | --- | --- |
| C-C | [C]#C + ClCc1c[c]ccc1 | 139.6 |
| C-H | [C]#Cc1cccc(CCl)c1 + [H] | 131.1 |
| C-H | C#Cc1[c]c(CCl)ccc1 + [H] | 114.4 |
| C-H | C#Cc1[c]ccc(CCl)c1 + [H] | 114.3 |
| C-H | C#Cc1cc[c]c(CCl)c1 + [H] | 113.5 |
| C-H | C#Cc1c[c]cc(CCl)c1 + [H] | 113.1 |
| C-C | C#Cc1c[c]ccc1 + [CH2]Cl | 100.7 |
| C-H | C#Cc1cccc([CH]Cl)c1 + [H] | 86.4 |
| C-Cl | C#Cc1cccc([CH2])c1 + [Cl] | 71.5 |

C#Cc1cccc(CO)c1

| bond | radicals formed | bond dissociation enthalpy (kcal/mol) |
| --- | --- | --- |
| C-C | [C]#C + OCc1c[c]ccc1 | 139.6 |
| C-H | [C]#Cc1cccc(CO)c1 + [H] | 130.8 |
| C-H | C#Cc1[c]ccc(CO)c1 + [H] | 114.2 |
| C-H | C#Cc1[c]c(CO)ccc1 + [H] | 114.0 |
| C-H | C#Cc1cc[c]c(CO)c1 + [H] | 113.5 |
| C-H | C#Cc1c[c]cc(CO)c1 + [H] | 112.8 |
| O-H | C#Cc1cccc(C[O])c1 + [H] | 105.2 |
| C-C | C#Cc1c[c]ccc1 + [CH2]O | 99.3 |
| C-H | C#Cc1cccc([CH]O)c1 + [H] | 83.2 |
| C-O | C#Cc1cccc([CH2])c1 + [OH] | 81.5 |

C#Cc1cccc(OC(C)=O)c1

| bond | radicals formed | bond dissociation enthalpy (kcal/mol) |
| --- | --- | --- |
| C-C | [C]#C + CC(=O)Oc1c[c]ccc1 | 139.6 |
| C-H | [C]#Cc1cccc(OC(C)=O)c1 + [H] | 131.0 |
| C-H | C#Cc1[c]c(OC(C)=O)ccc1 + [H] | 116.1 |
| C-H | C#Cc1[c]ccc(OC(C)=O)c1 + [H] | 114.6 |
| C-H | C#Cc1cc[c]c(OC(C)=O)c1 + [H] | 113.9 |
| C-H | C#Cc1c[c]cc(OC(C)=O)c1 + [H] | 113.2 |
| C-O | C#Cc1c[c]ccc1 + CC([O])=O | 99.8 |
| C-H | C#Cc1cccc(OC([CH2])=O)c1 + [H] | 98.5 |
| C-C | C#Cc1cccc(O[C]=O)c1 + [CH3] | 94.2 |
| C-O | C#Cc1cccc([O])c1 + C[C]=O | 76.9 |

C#Cc1cccc(P(C)C)c1

| bond | radicals formed | bond dissociation enthalpy (kcal/mol) |
| --- | --- | --- |
| C-C | [C]#C + CP(C)c1c[c]ccc1 | 139.3 |
| C-H | [C]#Cc1cccc(P(C)C)c1 + [H] | 130.7 |
| C-H | C#Cc1[c]ccc(P(C)C)c1 + [H] | 114.0 |
| C-H | C#Cc1[c]c(P(C)C)ccc1 + [H] | 112.6 |
| C-H | C#Cc1c[c]cc(P(C)C)c1 + [H] | 112.5 |
| C-H | C#Cc1cc[c]c(P(C)C)c1 + [H] | 112.2 |
| C-H | C#Cc1cccc(P([CH2])C)c1 + [H] | 97.1 |
| C-P | C#Cc1c[c]ccc1 + C[P]C | 85.3 |
| C-P | C#Cc1cccc([P]C)c1 + [CH3] | 70.2 |